Proton affinities (computed, isolated molecules, 298.15 K, from a machine-learned potential, ±0.5 kcal/mol)

**O=CN(C[N+](=O)[O-])C[N+](=O)[O-]**

ion formed: atom, proton affinity (kcal/mol)
O=[N+]([O-])CN(C=[OH+])C[N+](=O)[O-]: O, 185.4

**FC(F)(F)c1cccc(S)c1**

FC(F)(F)c1cccc([SH2+])c1: S, 181.9

**CN(C)C1COC(C2CC2)C1**

C[NH+](C)C1COC(C2CC2)C1: N, 230.3
CN(C)C1C[OH+]C(C2CC2)C1: O, 205.7

**CC(C)(C)C1CCCCC1N**

CC(C)(C)C1CCCCC1[NH3+]: N, 227.0